## Calculated reaction energies (isolated molecules, 298.15 K, machine-learned potential, ±3 kJ/mol)

reaction: reaction enthalpy (kJ/mol)
CSC1CC(C(C)(C)C)C(=O)O1 + C -> CC(C)C + CSC1CC(C)C(=O)O1: 18
CSC1CC(C(C)(C)C)C(=O)O1 + ClCl -> CSC1CC(C(C)(C)CCl)C(=O)O1 + Cl: -114
CSC1CC(C(C)(C)C)OC1=O + C -> CC(C)C + CSC1CC(C)OC1=O: 20
CSC1CC(C(C)(C)C)OC1=O + ClCl -> CSC1(Cl)CC(C(C)(C)C)OC1=O + Cl: -117
CSC1CC(C(C)=O)C(=O)O1 + ClCl -> CSC1(Cl)CC(C(C)=O)C(=O)O1 + Cl: -121
CSC1CC(C(C)=O)C(=O)O1 + CN -> CN=C(C)C1CC(SC)OC1=O + O: -4
CSC1CC(C(C)=O)OC1=O + C -> CC + CSC1CC(C=O)OC1=O: 43
CSC1CC(C(C)=O)OC1=O + CN -> CN=C(C)C1CC(SC)C(=O)O1 + O: -8
CSC1CC(C(C)C)OC1=O + OO -> CC(C)C1CC(S(C)=O)C(=O)O1 + O: -217
CSC1CC(C(C)C)OC1=O + ClCl -> CSC1(Cl)CC(C(C)C)OC1=O + Cl: -117
CSC1CC(C(N)=O)C(=O)O1 + ClCl -> CSC1CC(Cl)(C(N)=O)C(=O)O1 + Cl: -100
CSC1CC(C(N)=O)C(=O)O1 + OO -> CS(=O)C1CC(C(N)=O)C(=O)O1 + O: -213
CSC1CC(C(N)=O)OC1=O + ClCl -> NC(=O)C1CC(SCCl)C(=O)O1 + Cl: -112
CSC1CC(C(N)=O)OC1=O + OO -> CS(=O)C1CC(C(N)=O)OC1=O + O: -216
CSC1CC(C)C(=O)O1 + ClCl -> CSC1(Cl)CC(C)C(=O)O1 + Cl: -124
CSC1CC(C)C(=O)O1 + ClCl -> CSC1OC(=O)C(C)C1Cl + Cl: -117
CSC1CC(C)OC1=O + ClCl -> CSC1C(=O)OC(C)C1Cl + Cl: -116
CSC1CC(C)OC1=O + OO -> CC1CC(S(C)=O)C(=O)O1 + O: -217
CSC1CC(C2CC2)C(=O)O1 + [H][H] -> CCCC1CC(SC)OC1=O: -155
CSC1CC(C2CC2)C(=O)O1 + OO -> CS(=O)C1CC(C2CC2)C(=O)O1 + O: -213
CSC1CC(C=O)C(=O)O1 + [H][H] -> CSC1CC(CO)C(=O)O1: -85
CSC1CC(C=O)C(=O)O1 + NO -> CSC1CC(C=NO)C(=O)O1 + O: -55
CSC1CC(CN)C(=O)O1 + OO -> CS(=O)C1CC(CN)C(=O)O1 + O: -208
CSC1CC(CN)C(=O)O1 + C -> CN + CSC1CC(C)C(=O)O1: 26